**Conformers (computed, gas phase, atoms numbered as in the SMILES, hydrogens last, ±0.004 eV)**

**O=C(O)CC(=O)O/N=C\C1CCC1**

{"conformer": "1", "shape": "O1-C2-O3-H14 -1°; O1-C2-C4-C5 -20°; C2-C4-C5-O6 115°; C4-C5-O7-N8 -1°; C5-O7-N8-C9 174°", "relative_energy_ev": 0.000}
{"conformer": "2", "shape": "O1-C2-O3-H14 -179°; O1-C2-C4-C5 177°; C2-C4-C5-O6 2°; C4-C5-O7-N8 0°; C5-O7-N8-C9 -178°; hydrogen bond O3-H···O6 1.73 Å", "relative_energy_ev": 0.006}
{"conformer": "3", "shape": "O1-C2-O3-H14 -1°; O1-C2-C4-C5 155°; C2-C4-C5-O6 119°; C4-C5-O7-N8 2°; C5-O7-N8-C9 178°", "relative_energy_ev": 0.014}
{"conformer": "4", "shape": "O1-C2-O3-H14 178°; O1-C2-C4-C5 -167°; C2-C4-C5-O6 -18°; C4-C5-O7-N8 175°; C5-O7-N8-C9 176°; hydrogen bond O3-H···O6 1.76 Å", "relative_energy_ev": 0.022}
{"conformer": "5", "shape": "O1-C2-O3-H14 -4°; O1-C2-C4-C5 97°; C2-C4-C5-O6 1°; C4-C5-O7-N8 -2°; C5-O7-N8-C9 178°", "relative_energy_ev": 0.035}

**O=C(O)CC(=O)O/N=C/OC(F)(F)F**

{"conformer": "1", "shape": "O1-C2-O3-H15 0°; O1-C2-C4-C5 10°; C2-C4-C5-O6 -112°; C4-C5-O7-N8 1°; C5-O7-N8-C9 -170°", "relative_energy_ev": 0.000}
{"conformer": "2", "shape": "O1-C2-O3-H15 -1°; O1-C2-C4-C5 159°; C2-C4-C5-O6 117°; C4-C5-O7-N8 2°; C5-O7-N8-C9 179°", "relative_energy_ev": 0.028}
{"conformer": "3", "shape": "O1-C2-O3-H15 -180°; O1-C2-C4-C5 180°; C2-C4-C5-O6 0°; C4-C5-O7-N8 0°; C5-O7-N8-C9 180°; hydrogen bond O3-H···O6 1.75 Å", "relative_energy_ev": 0.035}
{"conformer": "4", "shape": "O1-C2-O3-H15 -180°; O1-C2-C4-C5 179°; C2-C4-C5-O6 2°; C4-C5-O7-N8 180°; C5-O7-N8-C9 -180°; hydrogen bond O3-H···O6 1.77 Å", "relative_energy_ev": 0.036}

**O=C(O)CC(=O)O/N=C\OC(F)(F)F**

{"conformer": "1", "shape": "O1-C2-O3-H15 -179°; O1-C2-C4-C5 175°; C2-C4-C5-O6 6°; C4-C5-O7-N8 180°; C5-O7-N8-C9 178°; hydrogen bond O3-H···O6 1.77 Å", "relative_energy_ev": 0.000}
{"conformer": "2", "shape": "O1-C2-O3-H15 -1°; O1-C2-C4-C5 -13°; C2-C4-C5-O6 113°; C4-C5-O7-N8 0°; C5-O7-N8-C9 175°", "relative_energy_ev": 0.005}
{"conformer": "3", "shape": "O1-C2-O3-H15 -1°; O1-C2-C4-C5 -5°; C2-C4-C5-O6 103°; C4-C5-O7-N8 177°; C5-O7-N8-C9 -176°", "relative_energy_ev": 0.005}
{"conformer": "4", "shape": "O1-C2-O3-H15 2°; O1-C2-C4-C5 -125°; C2-C4-C5-O6 -137°; C4-C5-O7-N8 177°; C5-O7-N8-C9 174°", "relative_energy_ev": 0.021}
{"conformer": "5", "shape": "O1-C2-O3-H15 180°; O1-C2-C4-C5 180°; C2-C4-C5-O6 0°; C4-C5-O7-N8 0°; C5-O7-N8-C9 180°; hydrogen bond O3-H···O6 1.75 Å", "relative_energy_ev": 0.036}

**O=C(O)CC(=O)O/N=C/[N+](=O)[O-]**

{"conformer": "1", "shape": "O1-C2-O3-H13 0°; O1-C2-C4-C5 -9°; C2-C4-C5-O6 113°; C4-C5-O7-N8 -1°; C5-O7-N8-C9 174°", "relative_energy_ev": 0.000}
{"conformer": "2", "shape": "O1-C2-O3-H13 1°; O1-C2-C4-C5 -167°; C2-C4-C5-O6 -115°; C4-C5-O7-N8 -3°; C5-O7-N8-C9 -178°", "relative_energy_ev": 0.054}
{"conformer": "3", "shape": "O1-C2-O3-H13 -1°; O1-C2-C4-C5 1°; C2-C4-C5-O6 104°; C4-C5-O7-N8 178°; C5-O7-N8-C9 -174°", "relative_energy_ev": 0.065}
{"conformer": "4", "shape": "O1-C2-O3-H13 -3°; O1-C2-C4-C5 98°; C2-C4-C5-O6 0°; C4-C5-O7-N8 -1°; C5-O7-N8-C9 179°", "relative_energy_ev": 0.067}

**O=C(O)CC(=O)O/N=C\[N+](=O)[O-]**

{"conformer": "1", "shape": "O1-C2-O3-H13 0°; O1-C2-C4-C5 0°; C2-C4-C5-O6 101°; C4-C5-O7-N8 174°; C5-O7-N8-C9 178°", "relative_energy_ev": 0.000}
{"conformer": "2", "shape": "O1-C2-O3-H13 3°; O1-C2-C4-C5 -106°; C2-C4-C5-O6 12°; C4-C5-O7-N8 -176°; C5-O7-N8-C9 -173°", "relative_energy_ev": 0.022}
{"conformer": "3", "shape": "O1-C2-O3-H13 -2°; O1-C2-C4-C5 142°; C2-C4-C5-O6 123°; C4-C5-O7-N8 -180°; C5-O7-N8-C9 -176°", "relative_energy_ev": 0.024}
{"conformer": "4", "shape": "O1-C2-O3-H13 -179°; O1-C2-C4-C5 174°; C2-C4-C5-O6 8°; C4-C5-O7-N8 -177°; C5-O7-N8-C9 -177°; hydrogen bond O3-H···O6 1.79 Å", "relative_energy_ev": 0.044}

**O=C(O)CC(=O)O/N=C\[SiH3]**

{"conformer": "1", "shape": "O1-C2-O3-H11 1°; O1-C2-C4-C5 14°; C2-C4-C5-O6 -113°; C4-C5-O7-N8 0°; C5-O7-N8-C9 -174°", "relative_energy_ev": 0.000}
{"conformer": "2", "shape": "O1-C2-O3-H11 -1°; O1-C2-C4-C5 157°; C2-C4-C5-O6 118°; C4-C5-O7-N8 2°; C5-O7-N8-C9 178°", "relative_energy_ev": 0.017}
{"conformer": "3", "shape": "O1-C2-O3-H11 -180°; O1-C2-C4-C5 180°; C2-C4-C5-O6 0°; C4-C5-O7-N8 0°; C5-O7-N8-C9 180°; hydrogen bond O3-H···O6 1.74 Å", "relative_energy_ev": 0.024}
{"conformer": "4", "shape": "O1-C2-O3-H11 -180°; O1-C2-C4-C5 179°; C2-C4-C5-O6 2°; C4-C5-O7-N8 -179°; C5-O7-N8-C9 -179°; hydrogen bond O3-H···O6 1.75 Å", "relative_energy_ev": 0.031}
{"conformer": "5", "shape": "O1-C2-O3-H11 -4°; O1-C2-C4-C5 98°; C2-C4-C5-O6 0°; C4-C5-O7-N8 -1°; C5-O7-N8-C9 178°", "relative_energy_ev": 0.037}